**Isomers, calculated (gas phase, 298.15 K)**

C14H15NO2 (±1.1 kJ/mol)

isomer: enthalpy above the lowest of these (kJ/mol)
- C=C[C@@H](CC#N)O/C=C\c1ccc(OC)cc1: 0.0
- C=C[C@@H](CC#N)O/C=C/c1ccc(OC)cc1: 3.7

C8H14ClNO (±0.9 kJ/mol)

- CC(=O)N[C@@H]1CC[C@@H](CCl)C1: 6.4
- CC(=O)N[C@@H]1CC[C@H](CCl)C1: 0.0

C4H7O2P (±0.7 kJ/mol)

- COC(=O)/C=C/P: 1.5
- COC(=O)/C=C\P: 0.0

C10H8Cl2O2 (±1 kJ/mol)

- O=C1OC[C@@H](Cl)[C@@H]1c1ccc(Cl)cc1: 0.0
- O=C1OC[C@@H](Cl)[C@H]1c1ccc(Cl)cc1: 3.8

C7H10Si (±0.8 kJ/mol)

- C#C/C(=C/[SiH3])C1CC1: 5.2
- C#C/C(=C\[SiH3])C1CC1: 0.0

C6H8F3NO3 (±1 kJ/mol)

- CO/C(CC(F)(F)F)=N\CC(=O)O: 16.9
- CO/C(CC(F)(F)F)=N/CC(=O)O: 0.0

C4H5BrO3 (±1.5 kJ/mol)

- O=C(O)C[C@@H]1O[C@@H]1Br: 97.8
- CC(=O)OC(=O)CBr: 0.0
- O=C1O[C@@H](Br)C[C@@H]1O: 25.7
- O=C[C@@H](CBr)C(=O)O: 19.3

C9H11FOS (±2 kJ/mol)

- O=CC[C@@H](CF)Cc1cccs1: 37.3
- C[S@@](=O)C[C@@H](F)c1ccccc1: 61.6
- OC[C@@H](S)Cc1ccc(F)cc1: 0.0
- COCSCc1ccc(F)cc1: 51.6
- OCC[C@@H](F)Sc1ccccc1: 16.6
- C[S@@](=O)[C@@H](F)Cc1ccccc1: 67.7
- C[S@@](=O)CCc1ccc(F)cc1: 56.8